# Computed electron affinities of radicals (isolated molecules, 298.15 K, ±2 kJ/mol)

| radical | anion | electron affinity (kJ/mol) |
| --- | --- | --- |
| [O]CCC=CC(=O)CS | O=C(C=CCC[O-])CS | 244 |
| O=C([CH]S)C=CCCO | O=C(C=CCCO)[CH-]S | 225 |
| O=C(C=CCCO)C[S] | O=C(C=CCCO)C[S-] | 273 |